## Calculated conformers (isolated molecules, atoms numbered as in the SMILES, hydrogens last, ±0.4 kJ/mol)

### C[C@@H](c1nnsn1)[C@H](OC(F)(F)F)C(=O)N[Si](C)(C)C

| conformer | shape | energy above the lowest (kJ/mol) |
| --- | --- | --- |
| 1 | C1-C2-C3-N4 178°; C1-C2-C8-O9 64°; C2-C8-O9-C10 112°; C8-O9-C10-F11 -59°; C2-C8-C14-O15 -58° | 0.00 |
| 2 | C1-C2-C3-N4 -1°; C1-C2-C8-O9 65°; C2-C8-O9-C10 109°; C8-O9-C10-F11 -179°; C2-C8-C14-O15 -58° | 2.67 |
| 3 | C1-C2-C3-N4 -112°; C1-C2-C8-O9 177°; C2-C8-O9-C10 148°; C8-O9-C10-F11 53°; C2-C8-C14-O15 -88° | 3.51 |
| 4 | C1-C2-C3-N4 178°; C1-C2-C8-O9 57°; C2-C8-O9-C10 153°; C8-O9-C10-F11 173°; C2-C8-C14-O15 86° | 9.67 |
| 5 | C1-C2-C3-N4 -51°; C1-C2-C8-O9 75°; C2-C8-O9-C10 149°; C8-O9-C10-F11 -68°; C2-C8-C14-O15 95°; hydrogen bond N16-H···N7 2.20 Å | 13.80 |

### C[C@@H](c1noc2c1[C@@H]([Si](C)(C)C)N2)S(N)(=O)=O

| conformer | shape | energy above the lowest (kJ/mol) |
| --- | --- | --- |
| 1 | C1-C2-C3-N4 -154°; C7-C8-Si9-C10 168°; C1-C2-S14-N15 175°; C2-S14-N15-H33 54° | 0.00 |
| 2 | C1-C2-C3-N4 -154°; C7-C8-Si9-C10 47°; C1-C2-S14-N15 174°; C2-S14-N15-H33 -75° | 1.43 |
| 3 | C1-C2-C3-N4 -140°; C7-C8-Si9-C10 -79°; C1-C2-S14-N15 174°; C2-S14-N15-H33 104° | 6.65 |
| 4 | C1-C2-C3-N4 -133°; C7-C8-Si9-C10 -84°; C1-C2-S14-N15 175°; C2-S14-N15-H33 -122° | 8.40 |
| 5 | C1-C2-C3-N4 -9°; C7-C8-Si9-C10 -82°; C1-C2-S14-N15 -69°; C2-S14-N15-H33 -106° | 9.18 |